Conformers (calculated, isolated molecules, atoms numbered as in the SMILES, hydrogens last, ±0.1 kcal/mol)

C[S@](=O)/C=C/OCS

conformer	shape	relative energy (kcal/mol)
1	C1-S2-C4-C5 118°; C4-C5-O6-C7 3°; C5-O6-C7-S8 -76°; O6-C7-S8-H16 -73°	0.00
2	C1-S2-C4-C5 -129°; C4-C5-O6-C7 2°; C5-O6-C7-S8 -75°; O6-C7-S8-H16 -75°	0.01
3	C1-S2-C4-C5 116°; C4-C5-O6-C7 174°; C5-O6-C7-S8 -71°; O6-C7-S8-H16 -69°	0.50
4	C1-S2-C4-C5 118°; C4-C5-O6-C7 -172°; C5-O6-C7-S8 71°; O6-C7-S8-H16 69°	0.52
5	C1-S2-C4-C5 118°; C4-C5-O6-C7 170°; C5-O6-C7-S8 -76°; O6-C7-S8-H16 80°	0.61

16
C[S@](=O)/C=C/OCS conformer 1, 0.00 kcal/mol
C 1.730 -2.231 -0.585
S 0.024 -2.210 -0.017
O -0.814 -2.542 -1.192
C -0.084 -0.458 0.227
C -0.978 0.201 -0.513
O -1.267 1.520 -0.490
C -0.512 2.334 0.377
S -0.951 2.196 2.125
H 1.984 -3.268 -0.789
H 2.375 -1.832 0.196
H 1.790 -1.632 -1.491
H 0.510 -0.046 1.029
H -1.571 -0.332 -1.244
H -0.677 3.351 0.042
H 0.549 2.092 0.304
H -2.108 2.857 2.023

16
C[S@](=O)/C=C/OCS conformer 2, 0.01 kcal/mol
C 2.255 -0.840 -1.370
S 1.875 -1.172 0.354
O 1.710 -2.640 0.455
C 0.273 -0.439 0.341
C 0.009 0.461 1.292
O -1.148 1.111 1.526
C -2.247 0.794 0.693
S -2.151 1.490 -0.971
H 1.492 -1.312 -1.987
H 3.225 -1.287 -1.571
H 2.285 0.235 -1.535
H -0.426 -0.799 -0.402
H 0.768 0.760 2.002
H -3.119 1.185 1.202
H -2.342 -0.285 0.579
H -2.458 2.739 -0.609

16
C[S@](=O)/C=C/OCS conformer 3, 0.50 kcal/mol
C 1.198 2.755 -0.241
S 0.273 1.835 -1.477
O -1.160 2.007 -1.140
C 0.746 0.224 -0.929
C -0.210 -0.576 -0.463
O 0.041 -1.860 -0.111
C -1.045 -2.529 0.497
S -1.434 -1.958 2.166
H 1.022 3.811 -0.432
H 2.258 2.525 -0.340
H 0.823 2.470 0.740
H 1.774 -0.082 -1.064
H -1.229 -0.216 -0.368
H -0.777 -3.578 0.511
H -1.959 -2.390 -0.082
H -0.322 -2.437 2.734

16
C[S@](=O)/C=C/OCS conformer 4, 0.52 kcal/mol
C 2.306 -0.436 -2.149
S 1.074 -1.470 -1.346
O -0.175 -1.324 -2.132
C 0.892 -0.478 0.104
C -0.304 0.056 0.341
O -0.540 0.822 1.432
C -1.897 1.160 1.634
S -2.942 -0.219 2.150
H 3.188 -0.368 -1.513
H 1.866 0.544 -2.317
H 2.559 -0.914 -3.092
H 1.732 -0.400 0.780
H -1.121 -0.097 -0.356
H -2.343 1.539 0.713
H -1.900 1.938 2.388
H -2.397 -0.353 3.364

C=CC1CCN(C(N)=O)CC1

conformer	shape	relative energy (kcal/mol)
1	C1-C2-C3-C4 1°; C5-N6-C7-N8 26°; N6-C7-N8-H20 166°	0.00
2	C1-C2-C3-C4 119°; C5-N6-C7-N8 -169°; N6-C7-N8-H20 38°	0.18
3	C1-C2-C3-C4 -122°; C5-N6-C7-N8 -169°; N6-C7-N8-H20 171°	0.54
4	C1-C2-C3-C4 -2°; C5-N6-C7-N8 -169°; N6-C7-N8-H20 38°	0.54
5	C1-C2-C3-C4 117°; C5-N6-C7-N8 27°; N6-C7-N8-H20 34°	1.40

C#CCC[C@H](C)C(F)(F)F

conformer	shape	relative energy (kcal/mol)
1	C2-C3-C4-C5 -56°; C3-C4-C5-C6 -61°; C4-C5-C7-F8 -177°	0.00
2	C2-C3-C4-C5 57°; C3-C4-C5-C6 -166°; C4-C5-C7-F8 178°	0.80
3	C2-C3-C4-C5 -175°; C3-C4-C5-C6 -64°; C4-C5-C7-F8 63°	1.00
4	C2-C3-C4-C5 -173°; C3-C4-C5-C6 62°; C4-C5-C7-F8 72°	1.71
5	C2-C3-C4-C5 82°; C3-C4-C5-C6 -63°; C4-C5-C7-F8 -176°	1.83

19
C#CCC[C@H](C)C(F)(F)F conformer 1, 0.00 kcal/mol
C 1.667 1.005 2.550
C 0.666 0.433 2.199
C -0.531 -0.265 1.733
C -0.323 -0.953 0.381
C 0.138 0.009 -0.713
C -0.866 1.122 -0.986
C 0.424 -0.757 -1.982
F 0.901 0.042 -2.947
F -0.674 -1.350 -2.475
F 1.335 -1.720 -1.792
H 2.544 1.506 2.875
H -1.357 0.445 1.675
H -0.816 -1.014 2.472
H 0.414 -1.746 0.498
H -1.263 -1.417 0.080
H 1.095 0.444 -0.418
H -0.545 1.745 -1.817
H -1.846 0.709 -1.223
H -0.964 1.761 -0.111

19
C#CCC[C@H](C)C(F)(F)F conformer 2, 0.80 kcal/mol
C -0.892 0.466 -3.092
C -1.139 -0.155 -2.089
C -1.395 -0.896 -0.855
C -0.142 -1.022 0.018
C 0.537 0.288 0.421
C 1.927 0.013 0.986
C -0.277 1.068 1.428
F 0.349 2.190 1.808
F -1.470 1.442 0.943
F -0.516 0.358 2.542
H -0.695 1.010 -3.983
H -1.742 -1.897 -1.110
H -2.202 -0.410 -0.309
H -0.388 -1.592 0.915
H 0.598 -1.603 -0.534
H 0.618 0.935 -0.455
H 1.867 -0.651 1.848
H 2.536 -0.472 0.226
H 2.426 0.929 1.292

19
C#CCC[C@H](C)C(F)(F)F conformer 3, 1.00 kcal/mol
C 1.232 -2.253 -2.968
C 0.794 -1.913 -1.898
C 0.269 -1.460 -0.612
C 0.379 0.059 -0.463
C -0.059 0.539 0.919
C -1.530 0.265 1.211
C 0.229 2.016 1.062
F -0.473 2.752 0.189
F -0.076 2.466 2.287
F 1.523 2.295 0.859
H 1.618 -2.561 -3.908
H 0.821 -1.951 0.193
H -0.770 -1.779 -0.526
H 1.413 0.352 -0.643
H -0.230 0.541 -1.229
H 0.561 0.057 1.679
H -2.160 0.696 0.434
H -1.716 -0.806 1.247
H -1.826 0.686 2.169

19
C#CCC[C@H](C)C(F)(F)F conformer 4, 1.71 kcal/mol
C -1.351 0.887 3.489
C -0.703 0.758 2.482
C 0.052 0.577 1.243
C -0.815 -0.087 0.168
C -0.090 -0.483 -1.121
C 1.012 -1.515 -0.904
C 0.452 0.709 -1.877
F 1.507 1.274 -1.269
F -0.471 1.668 -2.026
F 0.857 0.361 -3.106
H -1.913 1.007 4.382
H 0.934 -0.028 1.455
H 0.410 1.547 0.900
H -1.245 -0.998 0.587
H -1.648 0.573 -0.068
H -0.839 -0.907 -1.792
H 1.430 -1.845 -1.852
H 1.822 -1.114 -0.300
H 0.601 -2.383 -0.392